Proton affinities of FC(F)(F)C1CCCC1S, calculated (isolated molecules, 298.15 K, from a machine-learned potential, ±2 kJ/mol)

ion formed             atom  proton affinity (kJ/mol)
FC(F)(F)C1CCCC1[SH2+]  S     784.8